Reaction enthalpies from bond strengths (calculated, gas phase, 298.15 K, bond dissociation enthalpies in kcal/mol, machine-learned potential, ±0.6 kcal/mol)

COC(=O)c1ncc(N(C)C)cn1 + chloromethane (CCl) -> methane (C) + COC(=O)c1ncc(N(C)CCl)cn1: ΔH -7.7 kcal/mol
  broken: H-C in COC(=O)c1ncc(N(C)C)cn1 90.8, C-Cl in chloromethane (CCl) 83.6
  formed: H-C in methane (C) 104.7, C-Cl in COC(=O)c1ncc(N(C)CCl)cn1 77.4

OCc1nc(Cc2ccccc2)co1 + chloromethane (CCl) -> methane (C) + OCc1nc(Cc2cccc(Cl)c2)co1: ΔH -4.6 kcal/mol
  broken: H-C in OCc1nc(Cc2ccccc2)co1 112.7, C-Cl in chloromethane (CCl) 83.6
  formed: H-C in methane (C) 104.7, C-Cl in OCc1nc(Cc2cccc(Cl)c2)co1 96.2

C=Cc1cnc(CC)nc1 + hydrogen peroxide (OO) -> C=Cc1cnc(CCO)nc1 + water (O): ΔH -63.7 kcal/mol
  broken: C-H in C=Cc1cnc(CC)nc1 102.2, O-O in hydrogen peroxide (OO) 50.1
  formed: C-O in C=Cc1cnc(CCO)nc1 97.4, H-O in water (O) 118.6